Computed bond lengths and angles (isolated molecules, atoms numbered as in the SMILES, hydrogens last)

COC(=O)[C@H]1[C@@H](OCCCN)[C@]1(C(C)=O)C(F)(F)F:

{"bond": "C1-O2", "length_angstrom": 1.434}
{"bond": "O2-C3", "length_angstrom": 1.334}
{"bond": "C3=O4", "length_angstrom": 1.203}
{"bond": "C3-C5", "length_angstrom": 1.499}
{"bond": "C5-C6", "length_angstrom": 1.496}
{"bond": "C6-O7", "length_angstrom": 1.374}
{"bond": "O7-C8", "length_angstrom": 1.433}
{"bond": "C8-C9", "length_angstrom": 1.512}
{"bond": "C9-C10", "length_angstrom": 1.531}
{"bond": "C10-N11", "length_angstrom": 1.455}
{"bond": "C6-C12", "length_angstrom": 1.515}
{"bond": "C12-C13", "length_angstrom": 1.514}
{"bond": "C13-C14", "length_angstrom": 1.501}
{"bond": "C13=O15", "length_angstrom": 1.209}
{"bond": "C12-C16", "length_angstrom": 1.501}
{"bond": "C16-F17", "length_angstrom": 1.339}
{"bond": "C16-F18", "length_angstrom": 1.338}
{"bond": "C16-F19", "length_angstrom": 1.338}
{"bond": "C12-C5", "length_angstrom": 1.517}

{"angle": "C1-O2-C3", "value_degrees": 114.0}
{"angle": "O2-C3-O4", "value_degrees": 124.5}
{"angle": "O2-C3-C5", "value_degrees": 110.2}
{"angle": "O4-C3-C5", "value_degrees": 125.1}
{"angle": "C3-C5-C6", "value_degrees": 122.6}
{"angle": "C3-C5-C12", "value_degrees": 120.8}
{"angle": "C6-C5-C12", "value_degrees": 60.4}
{"angle": "C5-C6-O7", "value_degrees": 121.5}
{"angle": "C5-C6-C12", "value_degrees": 60.5}
{"angle": "O7-C6-C12", "value_degrees": 115.3}
{"angle": "C6-O7-C8", "value_degrees": 111.8}
{"angle": "O7-C8-C9", "value_degrees": 109.2}
{"angle": "C8-C9-C10", "value_degrees": 115.1}
{"angle": "C9-C10-N11", "value_degrees": 117.4}

COC(=O)[C@H]1[C@H]2[C@@H](Cl)CN[C@]2(F)[C@H](C)N1C(N)=O:

{"bond": "C1-O2", "length_angstrom": 1.433}
{"bond": "O2-C3", "length_angstrom": 1.337}
{"bond": "C3=O4", "length_angstrom": 1.202}
{"bond": "C3-C5", "length_angstrom": 1.521}
{"bond": "C5-C6", "length_angstrom": 1.532}
{"bond": "C6-C7", "length_angstrom": 1.522}
{"bond": "C7-Cl8", "length_angstrom": 1.790}
{"bond": "C7-C9", "length_angstrom": 1.549}
{"bond": "C9-N10", "length_angstrom": 1.485}
{"bond": "N10-C11", "length_angstrom": 1.411}
{"bond": "C11-F12", "length_angstrom": 1.409}
{"bond": "C11-C13", "length_angstrom": 1.518}
{"bond": "C13-C14", "length_angstrom": 1.518}
{"bond": "C13-N15", "length_angstrom": 1.478}
{"bond": "N15-C16", "length_angstrom": 1.368}
{"bond": "C16-N17", "length_angstrom": 1.390}
{"bond": "C16=O18", "length_angstrom": 1.218}
{"bond": "N15-C5", "length_angstrom": 1.462}
{"bond": "C11-C6", "length_angstrom": 1.512}

{"angle": "C1-O2-C3", "value_degrees": 114.5}
{"angle": "O2-C3-O4", "value_degrees": 124.6}
{"angle": "O2-C3-C5", "value_degrees": 108.8}
{"angle": "O4-C3-C5", "value_degrees": 126.5}
{"angle": "C3-C5-C6", "value_degrees": 115.3}
{"angle": "C3-C5-N15", "value_degrees": 115.0}
{"angle": "C6-C5-N15", "value_degrees": 100.6}
{"angle": "C5-C6-C7", "value_degrees": 133.4}
{"angle": "C5-C6-C11", "value_degrees": 103.8}
{"angle": "C7-C6-C11", "value_degrees": 102.9}
{"angle": "C6-C7-Cl8", "value_degrees": 116.2}
{"angle": "C6-C7-C9", "value_degrees": 99.7}
{"angle": "Cl8-C7-C9", "value_degrees": 110.9}
{"angle": "C7-C9-N10", "value_degrees": 106.8}

COC(=O)[C@H]1[C@H]2[C@@H](Cl)CN[C@@]2(F)[C@@H](C)N1C(N)=O:

{"bond": "C1-O2", "length_angstrom": 1.435}
{"bond": "O2-C3", "length_angstrom": 1.337}
{"bond": "C3=O4", "length_angstrom": 1.204}
{"bond": "C3-C5", "length_angstrom": 1.522}
{"bond": "C5-C6", "length_angstrom": 1.534}
{"bond": "C6-C7", "length_angstrom": 1.529}
{"bond": "C7-Cl8", "length_angstrom": 1.795}
{"bond": "C7-C9", "length_angstrom": 1.526}
{"bond": "C9-N10", "length_angstrom": 1.460}
{"bond": "N10-C11", "length_angstrom": 1.427}
{"bond": "C11-F12", "length_angstrom": 1.399}
{"bond": "C11-C13", "length_angstrom": 1.534}
{"bond": "C13-C14", "length_angstrom": 1.517}
{"bond": "C13-N15", "length_angstrom": 1.473}
{"bond": "N15-C16", "length_angstrom": 1.386}
{"bond": "C16-N17", "length_angstrom": 1.378}
{"bond": "C16=O18", "length_angstrom": 1.218}
{"bond": "N15-C5", "length_angstrom": 1.458}
{"bond": "C11-C6", "length_angstrom": 1.542}

{"angle": "C1-O2-C3", "value_degrees": 114.4}
{"angle": "O2-C3-O4", "value_degrees": 123.7}
{"angle": "O2-C3-C5", "value_degrees": 109.8}
{"angle": "O4-C3-C5", "value_degrees": 126.3}
{"angle": "C3-C5-C6", "value_degrees": 114.0}
{"angle": "C3-C5-N15", "value_degrees": 114.8}
{"angle": "C6-C5-N15", "value_degrees": 105.7}
{"angle": "C5-C6-C7", "value_degrees": 122.2}
{"angle": "C5-C6-C11", "value_degrees": 105.6}
{"angle": "C7-C6-C11", "value_degrees": 103.9}
{"angle": "C6-C7-Cl8", "value_degrees": 112.9}
{"angle": "C6-C7-C9", "value_degrees": 100.7}
{"angle": "Cl8-C7-C9", "value_degrees": 109.4}
{"angle": "C7-C9-N10", "value_degrees": 105.1}

COC(=O)[C@H]1[C@@H]2[C@H](Cl)CN[C@]2(F)[C@@H](C)N1C(N)=O:

{"bond": "C1-O2", "length_angstrom": 1.436}
{"bond": "O2-C3", "length_angstrom": 1.331}
{"bond": "C3=O4", "length_angstrom": 1.209}
{"bond": "C3-C5", "length_angstrom": 1.522}
{"bond": "C5-C6", "length_angstrom": 1.531}
{"bond": "C6-C7", "length_angstrom": 1.523}
{"bond": "C7-Cl8", "length_angstrom": 1.784}
{"bond": "C7-C9", "length_angstrom": 1.538}
{"bond": "C9-N10", "length_angstrom": 1.463}
{"bond": "N10-C11", "length_angstrom": 1.413}
{"bond": "C11-F12", "length_angstrom": 1.403}
{"bond": "C11-C13", "length_angstrom": 1.522}
{"bond": "C13-C14", "length_angstrom": 1.517}
{"bond": "C13-N15", "length_angstrom": 1.466}
{"bond": "N15-C16", "length_angstrom": 1.387}
{"bond": "C16-N17", "length_angstrom": 1.370}
{"bond": "C16=O18", "length_angstrom": 1.218}
{"bond": "N15-C5", "length_angstrom": 1.472}
{"bond": "C11-C6", "length_angstrom": 1.519}

{"angle": "C1-O2-C3", "value_degrees": 114.6}
{"angle": "O2-C3-O4", "value_degrees": 123.5}
{"angle": "O2-C3-C5", "value_degrees": 113.7}
{"angle": "O4-C3-C5", "value_degrees": 122.7}
{"angle": "C3-C5-C6", "value_degrees": 115.0}
{"angle": "C3-C5-N15", "value_degrees": 109.5}
{"angle": "C6-C5-N15", "value_degrees": 104.9}
{"angle": "C5-C6-C7", "value_degrees": 116.1}
{"angle": "C5-C6-C11", "value_degrees": 101.9}
{"angle": "C7-C6-C11", "value_degrees": 102.4}
{"angle": "C6-C7-Cl8", "value_degrees": 113.5}
{"angle": "C6-C7-C9", "value_degrees": 105.0}
{"angle": "Cl8-C7-C9", "value_degrees": 113.1}
{"angle": "C7-C9-N10", "value_degrees": 103.4}